Calculated geometry (isolated molecules, Å, at the energy minimum):

32
C9H21NSi
H 2.127 0.640 1.337
H 1.662 -0.936 -1.505
H -2.311 1.572 -0.420
N -1.416 1.099 -0.461
C -0.629 1.664 -1.556
H -0.480 -2.119 -0.787
H -1.098 1.424 -2.526
H -1.553 3.613 -1.420
Si 0.405 -1.161 1.218
H 1.255 -3.484 0.936
C -0.556 3.170 -1.406
H 1.261 1.340 -0.628
H 1.331 1.398 -2.386
C -0.290 -1.066 -0.539
H 2.137 -2.639 2.207
H -0.080 3.430 -0.461
H -1.700 -0.813 2.493
H -0.598 -1.878 3.361
C 0.751 1.023 -1.539
C 1.201 0.403 1.863
H 1.447 0.278 2.920
C -0.991 -1.633 2.373
H -1.540 -2.504 2.009
H 0.019 3.611 -2.220
H -2.329 -0.683 0.111
C 1.690 -2.524 1.219
H -2.071 -0.547 -1.632
H 0.522 1.249 1.762
H 2.498 -2.307 0.517
C 0.665 -0.500 -1.601
C -1.626 -0.333 -0.645
H 0.297 -0.786 -2.593

Structure: C[C@H]1CC[C@@H]([Si](C)(C)C)CN1

31
C10H18N2O
H -0.290 -3.116 -1.988
N 0.264 -1.815 2.287
C -0.567 -0.996 -1.817
H 1.208 1.085 -0.804
C 0.868 0.409 1.036
H -1.707 2.291 2.650
H -2.281 -1.736 -2.877
C 0.255 -0.637 -3.044
H 2.620 1.679 0.907
H -2.020 1.095 1.385
H 2.874 0.359 2.071
H -2.628 -1.189 -1.230
H -2.348 -0.004 -2.516
C 0.529 -0.850 1.707
C -0.146 -2.336 -1.241
C 1.234 1.849 2.599
H 1.079 1.322 3.540
C 2.142 1.040 1.649
H 0.904 -2.319 -0.957
C -1.334 1.381 2.181
O -0.442 0.050 -0.824
H -1.331 0.589 2.930
H -0.739 -2.579 -0.361
H -0.040 0.341 -3.425
H 1.514 2.879 2.805
C -2.051 -0.978 -2.130
H 0.046 2.376 0.859
C 0.055 1.604 1.633
H 1.317 -0.622 -2.802
H 0.096 -1.375 -3.829
N 0.917 0.200 -0.395

Structure: C[C@H]1CC[C@]1(C#N)NOC(C)(C)C